Acidities, calculated (gas phase, 298.15 K, machine-learned potential, ±0.6 kcal/mol):

**C=CC(OC(=O)CC1CC1)C(N)=O**

{"ion_formed": "C=CC(OC(=O)CC1CC1)C([NH-])=O", "atom": "N", "deprotonation_enthalpy_kcal_per_mol": 350.1}
{"ion_formed": "C=CC(OC(=O)[CH-]C1CC1)C(N)=O", "atom": "C", "deprotonation_enthalpy_kcal_per_mol": 354.6}
{"ion_formed": "C=C[C-](OC(=O)CC1CC1)C(N)=O", "atom": "C", "deprotonation_enthalpy_kcal_per_mol": 354.8}

**C=CC(OC(=O)CC1CC1)C1CC1**

{"ion_formed": "C=CC(OC(=O)[CH-]C1CC1)C1CC1", "atom": "C", "deprotonation_enthalpy_kcal_per_mol": 366.0}

**C=CC(OC(=O)CC1CO1)C(=C)C**

{"ion_formed": "C=CC(OC(=O)[CH-]C1CO1)C(=C)C", "atom": "C", "deprotonation_enthalpy_kcal_per_mol": 356.7}

**C=CC(OC(=O)CC1CO1)c1ccc(OC)cc1**

{"ion_formed": "C=CC(OC(=O)[CH-]C1CO1)c1ccc(OC)cc1", "atom": "C", "deprotonation_enthalpy_kcal_per_mol": 357.1}

**C=CC(OC(=O)CC=O)N(C)C**

{"ion_formed": "C=CC(OC(=O)[CH-]C=O)N(C)C", "atom": "C", "deprotonation_enthalpy_kcal_per_mol": 337.7}

**C=CC(OC(=O)CCC#N)C1CCC1**

{"ion_formed": "C=CC(OC(=O)[CH-]CC#N)C1CCC1", "atom": "C", "deprotonation_enthalpy_kcal_per_mol": 354.5}
{"ion_formed": "C=CC(OC(=O)C[CH-]C#N)C1CCC1", "atom": "C", "deprotonation_enthalpy_kcal_per_mol": 364.6}